# Effects of one substituent (calculated, isolated molecules, 298.15 K, ±0.5 kcal/mol)

## Bond dissociation enthalpy

substituent	molecule	product	bond dissociation enthalpy (kcal/mol)
tert-butyl	CC(C)(C)c1cccc(P(C)(C)=O)c1	CC(C)(C)c1c[c]cc(P(C)(C)=O)c1 + [H]	112.3
amino	CP(C)(=O)c1cccc(N)c1	CP(C)(=O)c1c[c]cc(N)c1 + [H]	112.4
cyclopropyl	CP(C)(=O)c1cccc(C2CC2)c1	CP(C)(=O)c1c[c]cc(C2CC2)c1 + [H]	112.5
isopropenyl	C=C(C)c1cccc(P(C)(C)=O)c1	C=C(C)c1c[c]cc(P(C)(C)=O)c1 + [H]	112.5
4-fluorophenyl	CP(C)(=O)c1cccc(-c2ccc(F)cc2)c1	CP(C)(=O)c1c[c]cc(-c2ccc(F)cc2)c1 + [H]	112.7
propynyl	CC#Cc1cccc(P(C)(C)=O)c1	CC#Cc1c[c]cc(P(C)(C)=O)c1 + [H]	112.7
methylsulfonyl	CP(C)(=O)c1cccc(S(C)(=O)=O)c1	CP(C)(=O)c1c[c]cc(S(C)(=O)=O)c1 + [H]	113.2
nitro	CP(C)(=O)c1cccc([N+](=O)[O-])c1	CP(C)(=O)c1c[c]cc([N+](=O)[O-])c1 + [H]	113.5

substituent	molecule	product	bond dissociation enthalpy (kcal/mol)
isopropyl	CC(C)N1CCC(CN)CC1=O	CC(C)N1[CH]CC(CN)CC1=O + [H]	90.4
ethyl	CCN1CCC(CN)CC1=O	CCN1[CH]CC(CN)CC1=O + [H]	90.5
tert-butyl	CC(C)(C)N1CCC(CN)CC1=O	CC(C)(C)N1[CH]CC(CN)CC1=O + [H]	90.5
methyl	CN1CCC(CN)CC1=O	CN1[CH]CC(CN)CC1=O + [H]	91.0
phenyl	NCC1CCN(c2ccccc2)C(=O)C1	NCC1C[CH]N(c2ccccc2)C(=O)C1 + [H]	91.0
amino	NCC1CCN(N)C(=O)C1	NCC1C[CH]N(N)C(=O)C1 + [H]	92.0
trifluoromethyl	NCC1CCN(C(F)(F)F)C(=O)C1	NCC1C[CH]N(C(F)(F)F)C(=O)C1 + [H]	93.9
fluoro	NCC1CCN(F)C(=O)C1	NCC1C[CH]N(F)C(=O)C1 + [H]	95.0

## Deprotonation enthalpy

substituent	molecule	product	deprotonation enthalpy (kcal/mol)
trifluoromethyl	O=C(Br)CCC(=O)C(F)(F)F	O=C(Br)C[CH-]C(=O)C(F)(F)F	334.0
methylsulfinyl	CS(=O)C(=O)CCC(=O)Br	CS(=O)C(=O)[CH-]CC(=O)Br	334.3
ethynyl	C#CC(=O)CCC(=O)Br	C#CC(=O)[CH-]CC(=O)Br	343.6
trimethylsilyl	C[Si](C)(C)C(=O)CCC(=O)Br	C[Si](C)(C)C(=O)[CH-]CC(=O)Br	345.6
H	O=CCCC(=O)Br	O=C[CH-]CC(=O)Br	349.1
methyl	CC(=O)CCC(=O)Br	CC(=O)[CH-]CC(=O)Br	352.0
dimethylamino	CN(C)C(=O)CCC(=O)Br	CN(C)C(=O)[CH-]CC(=O)Br	359.7